Bonds broken and formed, calculated (isolated molecules, 298.15 K, bond dissociation enthalpies in kJ/mol, ±2 kJ/mol)

CC(=O)OC1CCCC1C=O + [H][H] (hydrogen) -> C (methane) + O=COC1CCCC1C=O; broken C-C in CC(=O)OC1CCCC1C=O 396, H-H in [H][H] (hydrogen) 435; formed C-H in C (methane) 438, C-H in O=COC1CCCC1C=O 414; ΔH 831 - 852 = -21 kJ/mol

Cc1cc2cccc(O)c2[nH]1 + CCl (chloromethane) -> CC (ethane) + Oc1cccc2cc(Cl)[nH]c12; broken C-C in Cc1cc2cccc(O)c2[nH]1 466, C-Cl in CCl (chloromethane) 350; formed C-C in CC (ethane) 377, C-Cl in Oc1cccc2cc(Cl)[nH]c12 425; ΔH 816 - 802 = 14 kJ/mol